One bond to hydrogen stretched or pressed, calculated positions (Å) and forces (eV/Å, ±0.009). Atoms in the order of the SMILES, hydrogens last

| molecule | bond | relaxed length (Å) | length (Å) | force on H, away from its neighbour (eV/Å) | energy above the relaxed shape (eV) |
| --- | --- | --- | --- | --- | --- |
| O/C=C/C1CC1 | C5–H11 | 1.079 | 1.294 | -4.163 | 0.550 |
| CC(=O)CCCCc1ccc(C#N)cc1 | C4–H19 | 1.094 | 1.008 | 3.602 | 0.144 |
| CC#CCC(O)(O)OC | C1–H12 | 1.088 | 1.001 | 3.729 | 0.149 |
| CO/C=C/OP(=O)(O)O | C1–H11 | 1.091 | 1.200 | -2.580 | 0.156 |

O/C=C/C1CC1

atom x y z Fx Fy Fz
O1 -0.760 2.506 -1.527 -0.013 0.016 0.002
C2 -0.429 1.585 -0.580 0.009 -0.005 -0.011
C3 0.418 0.569 -0.736 -0.014 0.009 0.014
C4 0.729 -0.414 0.328 0.055 -0.001 0.115
C5 -0.285 -0.766 1.378 1.348 -0.658 3.448
C6 0.067 -1.768 0.315 0.039 -0.065 0.119
H7 -0.275 2.308 -2.332 0.006 -0.002 -0.003
H8 -0.948 1.774 0.348 -0.006 0.005 0.011
H9 0.919 0.442 -1.692 0.001 -0.006 0.003
H10 1.759 -0.420 0.661 0.008 0.000 -0.012
H11 0.140 -0.979 2.582 -1.408 0.708 -3.854
H12 -1.258 -0.303 1.316 0.011 -0.010 0.186
H13 0.657 -2.627 0.597 -0.003 0.016 -0.024
H14 -0.666 -1.944 -0.457 -0.032 -0.005 0.006

CC(=O)CCCCc1ccc(C#N)cc1

atom x y z Fx Fy Fz
C1 -0.930 -4.407 -0.508 0.025 0.009 0.021
C2 -0.760 -2.930 -0.266 0.084 0.004 -0.017
O3 -0.618 -2.147 -1.181 -0.003 0.001 -0.030
C4 -0.781 -2.481 1.180 3.117 0.598 -1.127
C5 -0.410 -1.021 1.376 0.094 -0.007 -0.036
C6 1.070 -0.756 1.123 0.006 0.002 0.041
C7 1.448 0.716 1.240 0.012 -0.009 -0.024
C8 0.820 1.639 0.222 -0.004 0.044 0.018
C9 0.354 1.187 -1.013 -0.007 -0.030 -0.004
C10 -0.178 2.074 -1.940 0.002 0.041 0.011
C11 -0.249 3.435 -1.641 0.000 -0.031 -0.019
C12 -0.798 4.354 -2.595 -0.036 0.069 -0.068
N13 -1.239 5.101 -3.365 0.034 -0.063 0.062
C14 0.208 3.901 -0.408 0.000 0.008 0.013
C15 0.733 3.004 0.508 0.004 -0.024 -0.011
H16 -1.089 -4.595 -1.564 -0.004 -0.006 -0.023
H17 -0.029 -4.927 -0.179 -0.018 0.011 -0.005
H18 -1.760 -4.801 0.077 -0.012 -0.004 0.008
H19 -1.711 -2.664 1.522 -3.325 -0.640 1.230
H20 -0.123 -3.141 1.754 0.072 0.009 -0.029
H21 -1.016 -0.410 0.707 -0.014 0.010 -0.007
H22 -0.657 -0.720 2.396 -0.008 -0.003 0.005
H23 1.351 -1.137 0.141 -0.002 -0.001 -0.013
H24 1.660 -1.319 1.852 -0.011 0.008 -0.012
H25 1.189 1.079 2.237 -0.002 0.005 0.014
H26 2.534 0.811 1.156 -0.002 -0.002 0.004
H27 0.375 0.134 -1.256 0.001 0.000 -0.002
H28 -0.542 1.716 -2.891 -0.004 -0.006 -0.006
H29 0.146 4.954 -0.176 0.001 0.001 0.001
H30 1.083 3.367 1.466 0.002 0.005 0.008

CC#CCC(O)(O)OC

atom x y z Fx Fy Fz
C1 1.176 2.059 2.738 1.891 -2.335 -1.834
C2 0.482 1.690 1.506 0.040 -0.045 -0.006
C3 -0.072 1.409 0.473 -0.008 0.002 -0.019
C4 -0.769 1.002 -0.744 -0.007 -0.018 -0.009
C5 -0.740 -0.516 -0.936 0.014 0.027 0.012
O6 -1.209 -1.184 0.203 0.001 -0.006 0.006
O7 -1.583 -0.896 -1.979 -0.008 -0.003 0.003
O8 0.566 -0.843 -1.246 0.012 -0.023 -0.007
C9 0.785 -2.222 -1.515 -0.022 0.016 -0.005
H10 2.149 2.492 2.513 0.028 -0.054 -0.030
H11 1.333 1.187 3.369 0.044 -0.062 -0.027
H12 0.645 2.730 3.257 -1.984 2.499 1.930
H13 -0.320 1.457 -1.625 0.003 0.002 -0.007
H14 -1.814 1.306 -0.697 -0.014 0.005 0.001
H15 -0.780 -0.777 0.965 -0.004 -0.001 -0.012
H16 -2.376 -1.256 -1.576 -0.002 0.000 -0.006
H17 1.858 -2.336 -1.625 0.016 0.000 -0.003
H18 0.285 -2.520 -2.434 0.002 0.003 0.005
H19 0.433 -2.840 -0.691 -0.001 -0.004 0.008

CO/C=C/OP(=O)(O)O

atom x y z Fx Fy Fz
C1 2.381 -0.169 1.752 -0.755 -2.101 0.396
O2 1.357 0.731 2.136 0.102 -0.154 -0.028
C3 0.202 0.620 1.448 -0.044 0.004 -0.013
C4 -0.064 -0.254 0.478 0.016 -0.006 0.000
O5 -1.352 -0.247 -0.067 0.009 0.002 -0.003
P6 -1.473 -0.143 -1.637 -0.038 -0.015 0.008
O7 -0.583 -0.998 -2.408 0.008 -0.003 -0.004
O8 -3.016 -0.381 -1.845 0.014 -0.013 -0.007
O9 -1.325 1.405 -1.893 0.003 0.004 -0.002
H10 3.234 0.051 2.384 -0.037 -0.090 0.028
H11 2.031 -1.305 1.918 0.768 2.435 -0.374
H12 2.648 -0.022 0.704 -0.047 -0.101 -0.012
H13 -0.543 1.331 1.772 0.006 -0.001 -0.004
H14 0.601 -1.000 0.076 -0.009 0.016 0.005
H15 -3.203 -1.300 -2.055 0.004 0.023 0.009
H16 -0.927 1.579 -2.750 0.001 0.002 0.001